Reaction enthalpies from bond strengths, computed (gas phase, 298.15 K, bond dissociation enthalpies in kJ/mol, ±2 kJ/mol)

NS(=O)(=O)Cc1ccncc1 + ammonia (N) → NCS(N)(=O)=O + pyridine (c1ccncc1); broken C-C in NS(=O)(=O)Cc1ccncc1 439.2, N-H in ammonia (N) 448.6; formed C-N in NCS(N)(=O)=O 378.6, C-H in pyridine (c1ccncc1) 468.2; ΔH 887.8 - 846.8 = 41.0 kJ/mol

OCCc1cc(CCl)on1 + bromine (BrBr) → ClCBr + OCCc1cc(Br)on1; broken C-C in OCCc1cc(CCl)on1 447.8, Br-Br in bromine (BrBr) 192.5; formed C-Br in ClCBr 270.5, C-Br in OCCc1cc(Br)on1 353.2; ΔH 640.3 - 623.7 = 16.6 kJ/mol